Conformers (calculated, gas phase, atoms numbered as in the SMILES, hydrogens last, ±0.4 kJ/mol)

CC/C=C(\CO)C1CC1:

conformer: shape, relative energy (kJ/mol)
1: C1-C2-C3-C4 -110°; C3-C4-C5-O6 113°; C4-C5-O6-H18 -56°; C3-C4-C7-C8 24°, 0.00
2: C1-C2-C3-C4 119°; C3-C4-C5-O6 -118°; C4-C5-O6-H18 -47°; C3-C4-C7-C8 93°, 0.03
3: C1-C2-C3-C4 -118°; C3-C4-C5-O6 100°; C4-C5-O6-H18 -54°; C3-C4-C7-C8 -27°, 2.82
4: C1-C2-C3-C4 114°; C3-C4-C5-O6 117°; C4-C5-O6-H18 169°; C3-C4-C7-C8 99°, 3.59
5: C1-C2-C3-C4 -98°; C3-C4-C5-O6 118°; C4-C5-O6-H18 170°; C3-C4-C7-C8 98°, 4.10

CS(=O)(=O)CSSCc1ccc(Cl)cc1:

1: C1-S2-C5-S6 55°; S2-C5-S6-S7 92°; C5-S6-S7-C8 -91°; S6-S7-C8-C9 -48°; S7-C8-C9-C10 118°, 0.00
2: C1-S2-C5-S6 57°; S2-C5-S6-S7 93°; C5-S6-S7-C8 -91°; S6-S7-C8-C9 -50°; S7-C8-C9-C10 -65°, 0.11
3: C1-S2-C5-S6 -57°; S2-C5-S6-S7 -84°; C5-S6-S7-C8 97°; S6-S7-C8-C9 -165°; S7-C8-C9-C10 89°, 5.66
4: C1-S2-C5-S6 -178°; S2-C5-S6-S7 -95°; C5-S6-S7-C8 92°; S6-S7-C8-C9 55°; S7-C8-C9-C10 78°, 5.79
5: C1-S2-C5-S6 60°; S2-C5-S6-S7 -97°; C5-S6-S7-C8 -88°; S6-S7-C8-C9 60°; S7-C8-C9-C10 76°, 6.26